**Computed bonds broken and formed (gas phase, 298.15 K, bond dissociation enthalpies in kJ/mol, ±2 kJ/mol)**

COC(=N)CP(C)C + hydrogen bromide (Br) → CP(C)CBr + COC=N
Broken: C-C in COC(=N)CP(C)C 378, Br-H in hydrogen bromide (Br) 365
Formed: C-Br in CP(C)CBr 279, C-H in COC=N 425
ΔH = 743 - 704 = 39 kJ/mol

NCc1cnncc1F + water (O) → Oc1cnncc1F + methylamine (CN)
Broken: C-C in NCc1cnncc1F 408, O-H in water (O) 496
Formed: C-O in Oc1cnncc1F 469, C-H in methylamine (CN) 388
ΔH = 904 - 857 = 47 kJ/mol